Enthalpies of homolysis (calculated, isolated molecules, 298.15 K, ±1.9 kJ/mol)

**O=C(O)CC=NCF**

{"bond": "C-O", "radicals_formed": "O=[C]CC=NCF + [OH]", "enthalpy_of_homolysis_kj_per_mol": 457}
{"bond": "C-C", "radicals_formed": "O=[C]O + [CH2]C=NCF", "enthalpy_of_homolysis_kj_per_mol": 337}
{"bond": "C-C", "radicals_formed": "[CH2]C(=O)O + [CH]=NCF", "enthalpy_of_homolysis_kj_per_mol": 368}
{"bond": "C-N", "radicals_formed": "[N]=CCC(=O)O + [CH2]F", "enthalpy_of_homolysis_kj_per_mol": 341}
{"bond": "C-F", "radicals_formed": "[CH2]N=CCC(=O)O + [F]", "enthalpy_of_homolysis_kj_per_mol": 437}
{"bond": "O-H", "radicals_formed": "[O]C(=O)CC=NCF + [H]", "enthalpy_of_homolysis_kj_per_mol": 462}
{"bond": "C-H", "radicals_formed": "O=C(O)[CH]C=NCF + [H]", "enthalpy_of_homolysis_kj_per_mol": 362}
{"bond": "C-H", "radicals_formed": "O=C(O)C[C]=NCF + [H]", "enthalpy_of_homolysis_kj_per_mol": 423}
{"bond": "C-H", "radicals_formed": "O=C(O)CC=N[CH]F + [H]", "enthalpy_of_homolysis_kj_per_mol": 357}

**O=C(O)CC=NCS**

{"bond": "C-O", "radicals_formed": "O=[C]CC=NCS + [OH]", "enthalpy_of_homolysis_kj_per_mol": 459}
{"bond": "C-C", "radicals_formed": "O=[C]O + [CH2]C=NCS", "enthalpy_of_homolysis_kj_per_mol": 337}
{"bond": "C-C", "radicals_formed": "[CH2]C(=O)O + [CH]=NCS", "enthalpy_of_homolysis_kj_per_mol": 363}
{"bond": "C-N", "radicals_formed": "[N]=CCC(=O)O + [CH2]S", "enthalpy_of_homolysis_kj_per_mol": 291}
{"bond": "C-S", "radicals_formed": "[CH2]N=CCC(=O)O + [SH]", "enthalpy_of_homolysis_kj_per_mol": 263}
{"bond": "O-H", "radicals_formed": "[O]C(=O)CC=NCS + [H]", "enthalpy_of_homolysis_kj_per_mol": 464}
{"bond": "C-H", "radicals_formed": "O=C(O)[CH]C=NCS + [H]", "enthalpy_of_homolysis_kj_per_mol": 360}
{"bond": "C-H", "radicals_formed": "O=C(O)C[C]=NCS + [H]", "enthalpy_of_homolysis_kj_per_mol": 414}
{"bond": "C-H", "radicals_formed": "O=C(O)CC=N[CH]S + [H]", "enthalpy_of_homolysis_kj_per_mol": 345}
{"bond": "S-H", "radicals_formed": "O=C(O)CC=NC[S] + [H]", "enthalpy_of_homolysis_kj_per_mol": 367}

**O=C(O)CN=CCBr**

{"bond": "C-O", "radicals_formed": "O=[C]CN=CCBr + [OH]", "enthalpy_of_homolysis_kj_per_mol": 457}
{"bond": "C-C", "radicals_formed": "O=[C]O + [CH2]N=CCBr", "enthalpy_of_homolysis_kj_per_mol": 326}
{"bond": "C-N", "radicals_formed": "[CH2]C(=O)O + [N]=CCBr", "enthalpy_of_homolysis_kj_per_mol": 296}
{"bond": "C-C", "radicals_formed": "[CH]=NCC(=O)O + [CH2]Br", "enthalpy_of_homolysis_kj_per_mol": 377}
{"bond": "C-Br", "radicals_formed": "[CH2]C=NCC(=O)O + [Br]", "enthalpy_of_homolysis_kj_per_mol": 241}
{"bond": "O-H", "radicals_formed": "[O]C(=O)CN=CCBr + [H]", "enthalpy_of_homolysis_kj_per_mol": 463}
{"bond": "C-H", "radicals_formed": "O=C(O)[CH]N=CCBr + [H]", "enthalpy_of_homolysis_kj_per_mol": 348}
{"bond": "C-H", "radicals_formed": "O=C(O)CN=[C]CBr + [H]", "enthalpy_of_homolysis_kj_per_mol": 418}
{"bond": "C-H", "radicals_formed": "O=C(O)CN=C[CH]Br + [H]", "enthalpy_of_homolysis_kj_per_mol": 369}

**O=C(O)CN=CCCl**

{"bond": "C-O", "radicals_formed": "O=[C]CN=CCCl + [OH]", "enthalpy_of_homolysis_kj_per_mol": 457}
{"bond": "C-C", "radicals_formed": "O=[C]O + [CH2]N=CCCl", "enthalpy_of_homolysis_kj_per_mol": 327}
{"bond": "C-N", "radicals_formed": "[CH2]C(=O)O + [N]=CCCl", "enthalpy_of_homolysis_kj_per_mol": 295}
{"bond": "C-C", "radicals_formed": "[CH]=NCC(=O)O + [CH2]Cl", "enthalpy_of_homolysis_kj_per_mol": 370}
{"bond": "C-Cl", "radicals_formed": "[CH2]C=NCC(=O)O + [Cl]", "enthalpy_of_homolysis_kj_per_mol": 296}
{"bond": "O-H", "radicals_formed": "[O]C(=O)CN=CCCl + [H]", "enthalpy_of_homolysis_kj_per_mol": 462}
{"bond": "C-H", "radicals_formed": "O=C(O)[CH]N=CCCl + [H]", "enthalpy_of_homolysis_kj_per_mol": 355}
{"bond": "C-H", "radicals_formed": "O=C(O)CN=[C]CCl + [H]", "enthalpy_of_homolysis_kj_per_mol": 411}
{"bond": "C-H", "radicals_formed": "O=C(O)CN=C[CH]Cl + [H]", "enthalpy_of_homolysis_kj_per_mol": 361}